Bonds broken and formed (computed, isolated molecules, 298.15 K, bond dissociation enthalpies in kJ/mol, ±2 kJ/mol)

CC(OO)C1CC1 + N (ammonia) -> CC(N)C1CC1 + OO (hydrogen peroxide): ΔH 22.7 kJ/mol
  broken: C-O in CC(OO)C1CC1 292.7, N-H in N (ammonia) 448.6
  formed: C-N in CC(N)C1CC1 354.8, O-H in OO (hydrogen peroxide) 363.8

CC(C)(C)C(C)(O)C#N + O (water) -> CO (methanol) + CC(C)(C)C(O)C#N: ΔH 72.9 kJ/mol
  broken: C-C in CC(C)(C)C(C)(O)C#N 321.8, O-H in O (water) 496.4
  formed: C-O in CO (methanol) 384.1, C-H in CC(C)(C)C(O)C#N 361.2